# Deprotonation enthalpies, computed (gas phase, 298.15 K, from a machine-learned potential, ±0.02 eV)

## CN(C)CCC#N

ion formed: atom; deprotonation enthalpy (eV)
- CN(C)C[CH-]C#N: C; 15.993

## C=Cc1ccc2c(N(C)C)c[nH]c2c1

- C=Cc1ccc2c(N(C)C)c[n-]c2c1: N; 15.027

## CS(=O)(=O)c1cncc(F)c1

- [CH2-]S(=O)(=O)c1cncc(F)c1: C; 15.377

## CSCC(=O)NCC1CC1

- CSCC(=O)[N-]CC1CC1: N; 15.407
- CS[CH-]C(=O)NCC1CC1: C; 15.722

## C=CCC(=O)ON=CCl

- C=C[CH-]C(=O)ON=CCl: C; 15.010

## C#CC(C=C)Sc1nncnc1NC(=O)C12CCNCC1CCO2

- C#CC(C=C)Sc1nncnc1[N-]C(=O)C12CCNCC1CCO2: N; 14.232
- [C-]#CC(C=C)Sc1nncnc1NC(=O)C12CCNCC1CCO2: C; 15.692
- C#CC(C=C)Sc1nncnc1NC(=O)C12CC[N-]CC1CCO2: N; 16.452